Electron affinities of radicals, computed (isolated molecules, 298.15 K, machine-learned potential, ±2 kJ/mol)

radical: anion, electron affinity (kJ/mol)
[NH]Cc1cc(C2CC2)cc(CO)n1: [NH-]Cc1cc(C2CC2)cc(CO)n1, 122.5
[NH]Cc1cc(C(F)(F)F)cc(S)n1: [NH-]Cc1cc(C(F)(F)F)cc(S)n1, 145.1
[NH]c1cc(C(N)=O)cc(C2CC2)n1: [NH-]c1cc(C(N)=O)cc(C2CC2)n1, 223.5
NCc1cc(C2CC2)cc(C[O])n1: NCc1cc(C2CC2)cc(C[O-])n1, 227.7
[NH]C(=O)c1cc(O)cc(N)n1: [NH-]C(=O)c1cc(O)cc(N)n1, 283.2
NCc1cc(C(F)(F)F)cc([S])n1: NCc1cc(C(F)(F)F)cc([S-])n1, 298.9
[NH]C(=O)c1cc(N)nc(C2CC2)c1: [NH-]C(=O)c1cc(N)nc(C2CC2)c1, 309.8
NC(=O)c1cc([O])cc(N)n1: NC(=O)c1cc([O-])cc(N)n1, 310.5